Bonds broken and formed (computed, gas phase, 298.15 K, bond dissociation enthalpies in kcal/mol, ±0.5 kcal/mol)

CCC1CCC(C(=O)O)C1 + ammonia (N) -> hydroxylamine (NO) + CCC1CCC(C=O)C1: ΔH 63.4 kcal/mol
  broken: O-C in CCC1CCC(C(=O)O)C1 109.2, N-H in ammonia (N) 107.2
  formed: O-N in hydroxylamine (NO) 63.6, C-H in CCC1CCC(C=O)C1 89.4